**Giraffe cut from silicon, H80Si61, heated, 1.5 ps at each temperature, computed**

| temperature (K) | bonds left from before heating | pieces | outcome |
| --- | --- | --- | --- |
| 300 | 100% | 1 | holds its shape |
| 700 | 100% | 1 | holds its shape |
| 1100 | 100% | 1 | holds its shape |
| 1600 | 100% | 1 | holds its shape |
| 2200 | 100% | 1 | holds its shape |